Calculated reaction enthalpies from bond strengths (gas phase, 298.15 K, bond dissociation enthalpies in kJ/mol, machine-learned potential, ±2 kJ/mol):

Clc1ccncc1 + S → Sc1cnccc1Cl + [H][H]
Broken: C-H in Clc1ccncc1 481.2, S-H in S 380.5
Formed: C-S in Sc1cnccc1Cl 374.3, H-H in [H][H] 435.4
ΔH = 861.7 - 809.7 = 52.0 kJ/mol

Fc1cc(S)ccn1 + CCl → C + Fc1cc(S)cc(Cl)n1
Broken: H-C in Fc1cc(S)ccn1 455.0, C-Cl in CCl 349.7
Formed: H-C in C 438.0, C-Cl in Fc1cc(S)cc(Cl)n1 389.5
ΔH = 804.7 - 827.5 = -22.8 kJ/mol